Conformers (computed, gas phase, atoms numbered as in the SMILES, hydrogens last, machine-learned potential, ±0.1 kcal/mol)

N[C@H](/C(=N\O)S(=O)(=O)Nc1cccnc1)[C@@H]1CCCCOC1:

| conformer | shape | ΔE (kcal/mol) |
| --- | --- | --- |
| 1 | H23-N1-C2-C3 -79°; N1-C2-C3-N4 -29°; C3-N4-O5-H26 10°; C2-C3-S6-O7 -108°; C3-S6-N9-C10 -58°; hydrogen bond N1-H···O21 2.05 Å; hydrogen bond O5-H···N1 1.74 Å | 0.00 |
| 2 | H23-N1-C2-C3 53°; N1-C2-C3-N4 -60°; C3-N4-O5-H26 178°; C2-C3-S6-O7 -12°; C3-S6-N9-C10 162°; hydrogen bond N9-H···O21 1.87 Å | 2.54 |
| 3 | H23-N1-C2-C3 -65°; N1-C2-C3-N4 -44°; C3-N4-O5-H26 -171°; C2-C3-S6-O7 46°; C3-S6-N9-C10 -68°; hydrogen bond N1-H···O5 2.13 Å | 4.45 |
| 4 | H23-N1-C2-C3 173°; N1-C2-C3-N4 98°; C3-N4-O5-H26 179°; C2-C3-S6-O7 14°; C3-S6-N9-C10 -56° | 5.47 |

N[C@H](C(=O)N[C@H]1CCc2nncnc21)c1nnc(NO)o1:

| conformer | shape | ΔE (kcal/mol) |
| --- | --- | --- |
| 1 | H22-N1-C2-C3 87°; N1-C2-C3-O4 -169°; C2-C3-N5-C6 176°; C3-N5-C6-C7 73°; N1-C2-C15-N16 23° | 0.00 |
| 2 | H22-N1-C2-C3 85°; N1-C2-C3-O4 -161°; C2-C3-N5-C6 -176°; C3-N5-C6-C7 -60°; N1-C2-C15-N16 22° | 0.61 |
| 3 | H22-N1-C2-C3 -163°; N1-C2-C3-O4 -165°; C2-C3-N5-C6 172°; C3-N5-C6-C7 73°; N1-C2-C15-N16 -113° | 0.91 |
| 4 | H22-N1-C2-C3 -161°; N1-C2-C3-O4 -158°; C2-C3-N5-C6 -173°; C3-N5-C6-C7 -68°; N1-C2-C15-N16 19°; hydrogen bond N5-H···N1 2.14 Å | 2.21 |
| 5 | H22-N1-C2-C3 -54°; N1-C2-C3-O4 8°; C2-C3-N5-C6 177°; C3-N5-C6-C7 73°; N1-C2-C15-N16 -144° | 3.14 |

N[C@H](C(=O)N[C@@H]1CCc2nncnc21)c1nnc(NO)o1:

| conformer | shape | ΔE (kcal/mol) |
| --- | --- | --- |
| 1 | H22-N1-C2-C3 85°; N1-C2-C3-O4 -159°; C2-C3-N5-C6 -176°; C3-N5-C6-C7 -72°; N1-C2-C15-N16 21° | 0.00 |
| 2 | H22-N1-C2-C3 -156°; N1-C2-C3-O4 -164°; C2-C3-N5-C6 -175°; C3-N5-C6-C7 -79°; N1-C2-C15-N16 23° | 0.30 |
| 3 | H22-N1-C2-C3 -164°; N1-C2-C3-O4 -158°; C2-C3-N5-C6 -177°; C3-N5-C6-C7 -74°; N1-C2-C15-N16 -110° | 0.40 |
| 4 | H22-N1-C2-C3 68°; N1-C2-C3-O4 14°; C2-C3-N5-C6 -172°; C3-N5-C6-C7 -77°; N1-C2-C15-N16 -148° | 0.97 |
| 5 | H22-N1-C2-C3 64°; N1-C2-C3-O4 10°; C2-C3-N5-C6 -174°; C3-N5-C6-C7 -78°; N1-C2-C15-N16 -145° | 1.03 |

N[C@H](C(=O)O)c1ccccn1:

| conformer | shape | ΔE (kcal/mol) |
| --- | --- | --- |
| 1 | H12-N1-C2-C3 -110°; N1-C2-C3-O4 171°; C2-C3-O5-H15 3°; N1-C2-C6-C7 178°; hydrogen bond N1-H···N11 2.05 Å; hydrogen bond O5-H···N1 1.85 Å | 0.00 |
| 2 | H12-N1-C2-C3 -128°; N1-C2-C3-O4 9°; C2-C3-O5-H15 10°; N1-C2-C6-C7 0°; hydrogen bond N1-H···O4 2.11 Å; hydrogen bond O5-H···N11 1.80 Å | 0.22 |
| 3 | H12-N1-C2-C3 -39°; N1-C2-C3-O4 3°; C2-C3-O5-H15 -179°; N1-C2-C6-C7 -129° | 2.82 |

N[C@H](C(=O)O)c1cnc2ccc(O)cc2c1:

| conformer | shape | ΔE (kcal/mol) |
| --- | --- | --- |
| 1 | H17-N1-C2-C3 -33°; N1-C2-C3-O4 7°; C2-C3-O5-H20 -179°; N1-C2-C6-C7 -150°; C11-C12-O13-H24 180° | 0.00 |
| 2 | H17-N1-C2-C3 -78°; N1-C2-C3-O4 -24°; C2-C3-O5-H20 177°; N1-C2-C6-C7 -166°; C11-C12-O13-H24 179° | 0.04 |
| 3 | H17-N1-C2-C3 42°; N1-C2-C3-O4 -32°; C2-C3-O5-H20 176°; N1-C2-C6-C7 -122°; C11-C12-O13-H24 -180° | 0.13 |
| 4 | H17-N1-C2-C3 157°; N1-C2-C3-O4 -28°; C2-C3-O5-H20 176°; N1-C2-C6-C7 59°; C11-C12-O13-H24 179° | 0.16 |
| 5 | H17-N1-C2-C3 -45°; N1-C2-C3-O4 -10°; C2-C3-O5-H20 179°; N1-C2-C6-C7 76°; C11-C12-O13-H24 -180° | 0.62 |

N[C@H](C(=O)O)n1cnnc1:

| conformer | shape | ΔE (kcal/mol) |
| --- | --- | --- |
| 1 | H11-N1-C2-C3 -151°; N1-C2-C3-O4 17°; C2-C3-O5-H14 -179°; N1-C2-N6-C7 -147° | 0.00 |
| 2 | H11-N1-C2-C3 -179°; N1-C2-C3-O4 130°; C2-C3-O5-H14 -179°; N1-C2-N6-C7 59° | 0.78 |
| 3 | H11-N1-C2-C3 -80°; N1-C2-C3-O4 -24°; C2-C3-O5-H14 177°; N1-C2-N6-C7 -96° | 1.24 |
| 4 | H11-N1-C2-C3 -52°; N1-C2-C3-O4 -127°; C2-C3-O5-H14 179°; N1-C2-N6-C7 48° | 1.46 |
| 5 | H11-N1-C2-C3 159°; N1-C2-C3-O4 161°; C2-C3-O5-H14 5°; N1-C2-N6-C7 -116°; hydrogen bond O5-H···N1 1.97 Å | 3.06 |